## Effects of one substituent (computed, gas phase, 298.15 K, machine-learned potential, ±0.6 kcal/mol)

### Bond dissociation enthalpy

| substituent | molecule | product | bond dissociation enthalpy (kcal/mol) |
| --- | --- | --- | --- |
| tert-butyl | CC(Cc1ccccc1)CC(C)(C)C | [CH2]C(Cc1ccccc1)CC(C)(C)C + [H] | 100.7 |
| amino | CC(CN)Cc1ccccc1 | [CH2]C(CN)Cc1ccccc1 + [H] | 101.2 |
| hydroxy | CC(CO)Cc1ccccc1 | [CH2]C(CO)Cc1ccccc1 + [H] | 101.2 |
| ethyl | CCCC(C)Cc1ccccc1 | [CH2]C(CCC)Cc1ccccc1 + [H] | 101.5 |
| isopropyl | CC(C)CC(C)Cc1ccccc1 | [CH2]C(Cc1ccccc1)CC(C)C + [H] | 101.6 |
| methylthio | CSCC(C)Cc1ccccc1 | [CH2]C(CSC)Cc1ccccc1 + [H] | 101.7 |
| methyl | CCC(C)Cc1ccccc1 | [CH2]C(CC)Cc1ccccc1 + [H] | 101.7 |
| vinyl | C=CCC(C)Cc1ccccc1 | [CH2]C(CC=C)Cc1ccccc1 + [H] | 101.7 |
| hydroxymethyl | CC(CCO)Cc1ccccc1 | [CH2]C(CCO)Cc1ccccc1 + [H] | 101.7 |
| aminomethyl | CC(CCN)Cc1ccccc1 | [CH2]C(CCN)Cc1ccccc1 + [H] | 101.7 |
| acetyl | CC(=O)CC(C)Cc1ccccc1 | [CH2]C(CC(C)=O)Cc1ccccc1 + [H] | 101.7 |
| benzyl | CC(CCc1ccccc1)Cc1ccccc1 | [CH2]C(CCc1ccccc1)Cc1ccccc1 + [H] | 101.8 |
| acetamido | CC(=O)NCC(C)Cc1ccccc1 | [CH2]C(CNC(C)=O)Cc1ccccc1 + [H] | 101.8 |
| acetoxy | CC(=O)OCC(C)Cc1ccccc1 | [CH2]C(COC(C)=O)Cc1ccccc1 + [H] | 101.8 |
| carbamoyl | CC(CC(N)=O)Cc1ccccc1 | [CH2]C(CC(N)=O)Cc1ccccc1 + [H] | 101.8 |
| H | CC(C)Cc1ccccc1 | [CH2]C(C)Cc1ccccc1 + [H] | 101.8 |
| phenyl | CC(Cc1ccccc1)Cc1ccccc1 | [CH2]C(Cc1ccccc1)Cc1ccccc1 + [H] | 101.9 |
| dimethylamino | CC(Cc1ccccc1)CN(C)C | [CH2]C(Cc1ccccc1)CN(C)C + [H] | 101.9 |
| cyclopropyl | CC(Cc1ccccc1)CC1CC1 | [CH2]C(Cc1ccccc1)CC1CC1 + [H] | 101.9 |
| methoxycarbonyl | COC(=O)CC(C)Cc1ccccc1 | [CH2]C(CC(=O)OC)Cc1ccccc1 + [H] | 101.9 |
| formyl | CC(CC=O)Cc1ccccc1 | [CH2]C(CC=O)Cc1ccccc1 + [H] | 102.0 |
| methoxy | COCC(C)Cc1ccccc1 | [CH2]C(COC)Cc1ccccc1 + [H] | 102.1 |
| ethynyl | C#CCC(C)Cc1ccccc1 | C#CCC([CH2])Cc1ccccc1 + [H] | 102.1 |
| carboxy | CC(CC(=O)O)Cc1ccccc1 | [CH2]C(CC(=O)O)Cc1ccccc1 + [H] | 102.2 |
| bromo | CC(CBr)Cc1ccccc1 | [CH2]C(CBr)Cc1ccccc1 + [H] | 102.2 |
| chloro | CC(CCl)Cc1ccccc1 | [CH2]C(CCl)Cc1ccccc1 + [H] | 102.2 |
| fluoro | CC(CF)Cc1ccccc1 | [CH2]C(CF)Cc1ccccc1 + [H] | 102.2 |
| nitro | CC(Cc1ccccc1)C[N+](=O)[O-] | [CH2]C(Cc1ccccc1)C[N+](=O)[O-] + [H] | 102.2 |
| mercapto | CC(CS)Cc1ccccc1 | [CH2]C(CS)Cc1ccccc1 + [H] | 102.3 |
| trifluoromethyl | CC(Cc1ccccc1)CC(F)(F)F | [CH2]C(Cc1ccccc1)CC(F)(F)F + [H] | 102.4 |
| cyano | CC(CC#N)Cc1ccccc1 | [CH2]C(CC#N)Cc1ccccc1 + [H] | 102.5 |
| methylsulfonyl | CC(Cc1ccccc1)CS(C)(=O)=O | [CH2]C(Cc1ccccc1)CS(C)(=O)=O + [H] | 102.5 |

| substituent | molecule | product | bond dissociation enthalpy (kcal/mol) |
| --- | --- | --- | --- |
| tert-butyl | CSc1c[nH]c2cc(C(C)(C)C)ccc12 | CSc1c[nH]c2cc(C(C)(C)C)c[c]c12 + [H] | 113.3 |
| dimethylamino | CSc1c[nH]c2cc(N(C)C)ccc12 | CSc1c[nH]c2cc(N(C)C)c[c]c12 + [H] | 113.3 |
| benzyl | CSc1c[nH]c2cc(Cc3ccccc3)ccc12 | CSc1c[nH]c2cc(Cc3ccccc3)c[c]c12 + [H] | 113.4 |
| isopropyl | CSc1c[nH]c2cc(C(C)C)ccc12 | CSc1c[nH]c2cc(C(C)C)c[c]c12 + [H] | 113.4 |
| hydroxymethyl | CSc1c[nH]c2cc(CO)ccc12 | CSc1c[nH]c2cc(CO)c[c]c12 + [H] | 113.4 |
| cyclopropyl | CSc1c[nH]c2cc(C3CC3)ccc12 | CSc1c[nH]c2cc(C3CC3)c[c]c12 + [H] | 113.5 |
| ethyl | CCc1ccc2c(SC)c[nH]c2c1 | CCc1c[c]c2c(SC)c[nH]c2c1 + [H] | 113.5 |
| methyl | CSc1c[nH]c2cc(C)ccc12 | CSc1c[nH]c2cc(C)c[c]c12 + [H] | 113.5 |
| aminomethyl | CSc1c[nH]c2cc(CN)ccc12 | CSc1c[nH]c2cc(CN)c[c]c12 + [H] | 113.6 |
| vinyl | C=Cc1ccc2c(SC)c[nH]c2c1 | C=Cc1c[c]c2c(SC)c[nH]c2c1 + [H] | 113.6 |
| amino | CSc1c[nH]c2cc(N)ccc12 | CSc1c[nH]c2cc(N)c[c]c12 + [H] | 113.6 |
| phenyl | CSc1c[nH]c2cc(-c3ccccc3)ccc12 | CSc1c[nH]c2cc(-c3ccccc3)c[c]c12 + [H] | 113.6 |
| methylthio | CSc1ccc2c(SC)c[nH]c2c1 | CSc1c[c]c2c(SC)c[nH]c2c1 + [H] | 113.6 |
| mercapto | CSc1c[nH]c2cc(S)ccc12 | CSc1c[nH]c2cc(S)c[c]c12 + [H] | 113.7 |
| H | CSc1c[nH]c2ccccc12 | CSc1c[nH]c2ccc[c]c12 + [H] | 113.7 |
| methoxy | COc1ccc2c(SC)c[nH]c2c1 | COc1c[c]c2c(SC)c[nH]c2c1 + [H] | 113.7 |
| hydroxy | CSc1c[nH]c2cc(O)ccc12 | CSc1c[nH]c2cc(O)c[c]c12 + [H] | 113.8 |
| bromo | CSc1c[nH]c2cc(Br)ccc12 | CSc1c[nH]c2cc(Br)c[c]c12 + [H] | 113.9 |
| acetamido | CSc1c[nH]c2cc(NC(C)=O)ccc12 | CSc1c[nH]c2cc(NC(C)=O)c[c]c12 + [H] | 113.9 |
| ethynyl | C#Cc1ccc2c(SC)c[nH]c2c1 | C#Cc1c[c]c2c(SC)c[nH]c2c1 + [H] | 113.9 |
| acetyl | CSc1c[nH]c2cc(C(C)=O)ccc12 | CSc1c[nH]c2cc(C(C)=O)c[c]c12 + [H] | 113.9 |
| carbamoyl | CSc1c[nH]c2cc(C(N)=O)ccc12 | CSc1c[nH]c2cc(C(N)=O)c[c]c12 + [H] | 113.9 |
| methoxycarbonyl | COC(=O)c1ccc2c(SC)c[nH]c2c1 | COC(=O)c1c[c]c2c(SC)c[nH]c2c1 + [H] | 113.9 |
| chloro | CSc1c[nH]c2cc(Cl)ccc12 | CSc1c[nH]c2cc(Cl)c[c]c12 + [H] | 114.0 |
| acetoxy | CSc1c[nH]c2cc(OC(C)=O)ccc12 | CSc1c[nH]c2cc(OC(C)=O)c[c]c12 + [H] | 114.0 |
| carboxy | CSc1c[nH]c2cc(C(=O)O)ccc12 | CSc1c[nH]c2cc(C(=O)O)c[c]c12 + [H] | 114.0 |
| fluoro | CSc1c[nH]c2cc(F)ccc12 | CSc1c[nH]c2cc(F)c[c]c12 + [H] | 114.1 |
| formyl | CSc1c[nH]c2cc(C=O)ccc12 | CSc1c[nH]c2cc(C=O)c[c]c12 + [H] | 114.1 |
| methylsulfonyl | CSc1c[nH]c2cc(S(C)(=O)=O)ccc12 | CSc1c[nH]c2cc(S(C)(=O)=O)c[c]c12 + [H] | 114.2 |
| trifluoromethyl | CSc1c[nH]c2cc(C(F)(F)F)ccc12 | CSc1c[nH]c2cc(C(F)(F)F)c[c]c12 + [H] | 114.3 |
| cyano | CSc1c[nH]c2cc(C#N)ccc12 | CSc1c[nH]c2cc(C#N)c[c]c12 + [H] | 114.3 |
| nitro | CSc1c[nH]c2cc([N+](=O)[O-])ccc12 | CSc1c[nH]c2cc([N+](=O)[O-])c[c]c12 + [H] | 114.5 |

### Proton affinity

| substituent | molecule | product | proton affinity (kcal/mol) |
| --- | --- | --- | --- |
| nitro | Nc1csc([N+](=O)[O-])n1 | Nc1csc([N+](=O)[O-])[nH+]1 | 204.0 |
| cyano | N#Cc1nc(N)cs1 | N#Cc1[nH+]c(N)cs1 | 205.0 |
| fluoro | Nc1csc(F)n1 | Nc1csc(F)[nH+]1 | 207.5 |
| trifluoromethyl | Nc1csc(C(F)(F)F)n1 | Nc1csc(C(F)(F)F)[nH+]1 | 208.7 |
| methylsulfonyl | CS(=O)(=O)c1nc(N)cs1 | CS(=O)(=O)c1[nH+]c(N)cs1 | 211.5 |
| chloro | Nc1csc(Cl)n1 | Nc1csc(Cl)[nH+]1 | 212.5 |
| formyl | Nc1csc(C=O)n1 | Nc1csc(C=O)[nH+]1 | 213.0 |
| bromo | Nc1csc(Br)n1 | Nc1csc(Br)[nH+]1 | 213.8 |
| carboxy | Nc1csc(C(=O)O)n1 | Nc1csc(C(=O)O)[nH+]1 | 215.1 |
| hydroxy | Nc1csc(O)n1 | Nc1csc(O)[nH+]1 | 215.3 |
| carbamoyl | NC(=O)c1nc(N)cs1 | NC(=O)c1[nH+]c(N)cs1 | 215.5 |
| acetyl | CC(=O)c1nc(N)cs1 | CC(=O)c1[nH+]c(N)cs1 | 216.9 |
| mercapto | Nc1csc(S)n1 | Nc1csc(S)[nH+]1 | 217.6 |
| H | Nc1cscn1 | Nc1csc[nH+]1 | 217.6 |
| ethynyl | C#Cc1nc(N)cs1 | C#Cc1[nH+]c(N)cs1 | 218.6 |
| methoxycarbonyl | COC(=O)c1nc(N)cs1 | COC(=O)c1[nH+]c(N)cs1 | 220.2 |
| methoxy | COc1nc(N)cs1 | COc1[nH+]c(N)cs1 | 220.9 |
| vinyl | C=Cc1nc(N)cs1 | C=Cc1[nH+]c(N)cs1 | 221.4 |
| acetoxy | CC(=O)Oc1nc(N)cs1 | CC(=O)Oc1[nH+]c(N)cs1 | 221.9 |
| methylthio | CSc1nc(N)cs1 | CSc1[nH+]c(N)cs1 | 222.5 |
| hydroxymethyl | Nc1csc(CO)n1 | Nc1csc(CO)[nH+]1 | 222.8 |
| ethyl | CCc1nc(N)cs1 | CCc1[nH+]c(N)cs1 | 223.2 |
| cyclopropyl | Nc1csc(C2CC2)n1 | Nc1csc(C2CC2)[nH+]1 | 223.3 |
| amino | Nc1csc(N)n1 | Nc1csc(N)[nH+]1 | 223.4 |
| phenyl | Nc1csc(-c2ccccc2)n1 | Nc1csc(-c2ccccc2)[nH+]1 | 224.1 |
| isopropyl | CC(C)c1nc(N)cs1 | CC(C)c1[nH+]c(N)cs1 | 224.1 |
| acetamido | CC(=O)Nc1nc(N)cs1 | CC(=O)Nc1[nH+]c(N)cs1 | 224.4 |
| tert-butyl | CC(C)(C)c1nc(N)cs1 | CC(C)(C)c1[nH+]c(N)cs1 | 225.2 |
| benzyl | Nc1csc(Cc2ccccc2)n1 | Nc1csc(Cc2ccccc2)[nH+]1 | 226.9 |
| aminomethyl | NCc1nc(N)cs1 | NCc1[nH+]c(N)cs1 | 227.8 |
| dimethylamino | CN(C)c1nc(N)cs1 | CN(C)c1[nH+]c(N)cs1 | 229.8 |